## Deprotonation enthalpies, computed (gas phase, 298.15 K, ±0.019 eV)

### CC(=O)OCNCF

ion formed	atom	deprotonation enthalpy (eV)
[CH2-]C(=O)OCNCF	C	15.879

### C=CCOC(=O)CC

ion formed	atom	deprotonation enthalpy (eV)
C=CCOC(=O)[CH-]C	C	16.092

### C#CC1CC(=O)N1

ion formed	atom	deprotonation enthalpy (eV)
C#CC1CC(=O)[N-]1	N	15.298
[C-]#CC1CC(=O)N1	C	15.925
C#CC1[CH-]C(=O)N1	C	15.996

### NCC(S)C(=O)O

ion formed	atom	deprotonation enthalpy (eV)
NCC([S-])C(=O)O	S	14.271
NCC(S)C(=O)[O-]	O	14.398
NC[C-](S)C(=O)O	C	15.336

### CC(=O)COCBr

ion formed	atom	deprotonation enthalpy (eV)
CC(=O)[CH-]OCBr	C	15.337
[CH2-]C(=O)COCBr	C	15.365